A distorted molecule: computed positions (bohr) and forces (hartree/bohr, ±0.00018); atoms in the order of the SMILES, hydrogens last

COC(C[N+](=O)[O-])(OC)c1ccc(C)cc1

Energy above the relaxed shape: 0.0955 hartree

31
positions, forces
C 5.227 1.130 -0.245 0.0522 -0.0886 -0.0090
O 3.694 0.615 -2.341 -0.0209 0.0180 -0.0066
C 1.529 -0.810 -1.804 0.0065 -0.0399 0.0150
C 0.209 -0.982 -4.415 -0.0341 0.0303 0.0421
N -2.185 -2.439 -4.431 0.0210 0.0147 0.0490
O -2.050 -4.693 -4.483 0.0086 -0.0456 -0.0213
O -4.036 -1.320 -3.717 -0.0271 0.0242 -0.0076
O 2.202 -3.170 -0.819 0.0338 -0.0453 -0.0395
C 3.769 -4.834 -2.611 -0.0210 0.0671 -0.0186
C -0.095 0.152 0.319 0.0733 0.1496 -0.1533
C -1.278 -1.128 1.841 -0.1089 -0.1221 0.1903
C -2.880 -0.005 3.814 0.0017 -0.0396 -0.0042
C -3.348 2.543 3.761 -0.0309 -0.0107 0.0643
C -5.102 3.752 5.827 -0.0258 -0.0328 -0.0872
C -2.170 3.979 1.999 0.0277 -0.0051 -0.0523
C -0.623 2.780 0.185 -0.0022 0.0340 0.0209
H 6.167 -0.856 0.342 -0.0215 0.0413 -0.0047
H 6.834 2.124 -0.916 0.0072 0.0188 -0.0059
H 4.434 1.876 1.390 -0.0233 0.0185 0.0220
H 1.431 -1.688 -5.675 0.0433 -0.0286 -0.0479
H -0.328 0.890 -4.855 -0.0032 0.0196 -0.0094
H 5.292 -3.627 -3.539 -0.0177 -0.0159 0.0167
H 4.527 -6.302 -1.551 0.0121 -0.0211 0.0227
H 2.558 -5.580 -4.121 0.0002 0.0021 0.0083
H -0.923 -3.135 2.218 -0.0025 0.0070 -0.0134
H -3.740 -1.308 5.363 0.0167 0.0263 -0.0328
H -4.725 5.686 5.937 0.0057 0.0287 0.0120
H -5.049 2.688 7.470 0.0043 -0.0120 0.0347
H -7.092 3.506 4.970 0.0261 0.0076 0.0174
H -2.529 5.965 1.896 0.0019 0.0092 -0.0013
H 0.368 4.038 -1.122 -0.0031 -0.0098 -0.0005